Enthalpies of isomers of C10H20O2, computed (gas phase, 298.15 K, ±2 kJ/mol)

isomer	relative enthalpy (kJ/mol)
CC(C)CC(=O)OCC(C)(C)C	0.0
CC(C)COC(=O)CC(C)(C)C	2.7
C=C(C)C(CC(C)C)(OC)OC	185.7